# Electron affinities of radicals (computed, isolated molecules, 298.15 K, ±2 kJ/mol)

{"radical": "C=CC1CCCC(C([NH])=O)N1", "anion": "C=CC1CCCC(C([NH-])=O)N1", "electron_affinity_kj_per_mol": 302}
{"radical": "C=CC1CCCC(C(N)=O)[N]1", "anion": "C=CC1CCCC(C(N)=O)[N-]1", "electron_affinity_kj_per_mol": 153}
{"radical": "[NH]S(=O)(=O)c1nnn[nH]1", "anion": "[NH-]S(=O)(=O)c1nnn[nH]1", "electron_affinity_kj_per_mol": 419}
{"radical": "NS(=O)(=O)C1=NN=N[N]1", "anion": "NS(=O)(=O)c1nnn[n-]1", "electron_affinity_kj_per_mol": 484}
{"radical": "[N-]=[N+]=NC=CC[O]", "anion": "[N-]=[N+]=NC=CC[O-]", "electron_affinity_kj_per_mol": 223}
{"radical": "C=CC[N]S(=O)(=O)CC(=O)OC", "anion": "C=CC[N-]S(=O)(=O)CC(=O)OC", "electron_affinity_kj_per_mol": 318}
{"radical": "C=CCNS(=O)(=O)[CH]C(=O)OC", "anion": "C=CCNS(=O)(=O)[CH-]C(=O)OC", "electron_affinity_kj_per_mol": 303}